Calculated geometry and vibrations (isolated molecules, Å, at the energy minimum):

CCCC(=O)/C=C/Cc1ccccc1, C13H16O

30
CCCC(=O)/C=C/Cc1ccccc1
C 3.3536 0.6771 -3.1656
C 1.9423 0.2680 -3.5651
C 1.0774 -0.0880 -2.3679
C 0.6797 1.0975 -1.5163
O 0.9109 2.2428 -1.8513
C -0.0282 0.7685 -0.2507
C -0.3550 1.7254 0.6215
C -1.0609 1.5173 1.9294
C -1.4392 0.0905 2.2100
C -2.6586 -0.4196 1.7667
C -2.9936 -1.7515 1.9837
C -2.1081 -2.5931 2.6484
C -0.8900 -2.0939 3.0964
C -0.5597 -0.7609 2.8767
H 3.9550 0.9118 -4.0426
H 3.3335 1.5570 -2.5260
H 3.8524 -0.1290 -2.6256
H 1.9853 -0.5920 -4.2349
H 1.4664 1.0806 -4.1138
H 0.1454 -0.5710 -2.6795
H 1.5789 -0.8139 -1.7200
H -0.2593 -0.2715 -0.0553
H -0.0866 2.7455 0.3663
H -1.9532 2.1488 1.9390
H -0.4200 1.8979 2.7292
H -3.3492 0.2324 1.2470
H -3.9443 -2.1309 1.6366
H -2.3669 -3.6279 2.8214
H -0.1988 -2.7409 3.6177
H 0.3909 -0.3769 3.2248

Frequencies (harmonic, cm-1): 26, 28, 41, 49, 118, 130, 148, 190, 198, 238, 294, 327, 335, 410, 423, 445, 503, 540, 613, 629, 675, 712, 764, 768, 796, 823, 860, 885, 903, 926, 947, 951, 988, 991, 1006, 1018, 1020, 1050, 1069, 1084, 1100, 1101, 1158, 1172, 1199, 1204, 1233, 1248, 1286, 1308, 1333, 1334, 1362, 1372, 1381, 1406, 1416, 1455, 1474, 1488, 1490, 1506, 1518, 1535, 1634, 1655, 1684, 1754, 3016, 3027, 3037, 3046, 3056, 3062, 3091, 3111, 3131, 3156, 3171, 3172, 3172, 3187, 3196, 3208
Zero-point energy: 673.3 kJ/mol
Entropy at 298.15 K (vibrations below 60 cm^-1 counted as 60): 498.5 J/(mol K)
Rotational constants (GHz): 1.340, 0.288, 0.266

CCCC(=O)/C=C/Cl, C6H9ClO

17
CCCC(=O)/C=C/Cl
C -1.3693 1.5141 -2.0092
C -0.1123 0.9684 -1.3486
C -0.4352 0.1224 -0.1321
C 0.7807 -0.4476 0.5557
O 1.9104 -0.2351 0.1657
C 0.5083 -1.2920 1.7517
C 1.5266 -1.8158 2.4312
Cl 1.3182 -2.7998 3.8191
H -1.1248 2.1218 -2.8785
H -2.0219 0.7055 -2.3400
H -1.9383 2.1359 -1.3173
H 0.4589 0.3687 -2.0572
H 0.5445 1.7854 -1.0496
H -0.9950 0.6997 0.6116
H -1.0885 -0.7158 -0.3973
H -0.5152 -1.4673 2.0534
H 2.5531 -1.6487 2.1413

Frequencies (harmonic, cm-1): 44, 77, 95, 120, 186, 220, 248, 281, 356, 418, 545, 694, 744, 822, 844, 892, 922, 943, 970, 1066, 1082, 1110, 1157, 1250, 1254, 1308, 1330, 1340, 1414, 1422, 1459, 1498, 1510, 1516, 1641, 1755, 3013, 3034, 3046, 3059, 3090, 3114, 3119, 3194, 3220
Zero-point energy: 361.4 kJ/mol
Entropy at 298.15 K (vibrations below 60 cm^-1 counted as 60): 406.8 J/(mol K)
Rotational constants (GHz): 6.712, 0.535, 0.500

CCCC(=O)/C=C/OC, C7H12O2

21
CCCC(=O)/C=C/OC
C -0.5510 -3.2074 -0.2250
C 0.8323 -2.5873 -0.3670
C 0.8942 -1.1791 0.2004
C 0.1566 -0.1501 -0.6331
O -0.2525 -0.4058 -1.7507
C -0.0030 1.1788 -0.0107
C -0.6150 2.1491 -0.7089
O -0.8594 3.4063 -0.3274
C -0.4262 3.7608 0.9774
H -1.2925 -2.6185 -0.7615
H -0.8470 -3.2580 0.8240
H -0.5714 -4.2196 -0.6258
H 1.5692 -3.2070 0.1457
H 1.1126 -2.5540 -1.4195
H 1.9285 -0.8281 0.2760
H 0.4948 -1.1482 1.2184
H 0.3778 1.3294 0.9882
H -0.9783 1.9511 -1.7075
H -0.7217 4.7933 1.1233
H 0.6569 3.6673 1.0596
H -0.9050 3.1269 1.7241

Frequencies (harmonic, cm-1): 38, 62, 116, 132, 148, 204, 254, 274, 307, 331, 352, 434, 563, 568, 675, 802, 819, 885, 902, 946, 982, 1008, 1065, 1074, 1098, 1153, 1184, 1214, 1248, 1281, 1300, 1337, 1344, 1380, 1407, 1416, 1458, 1476, 1489, 1504, 1506, 1514, 1518, 1656, 1749, 3018, 3033, 3036, 3049, 3059, 3093, 3106, 3112, 3129, 3170, 3210, 3213
Zero-point energy: 474.9 kJ/mol
Entropy at 298.15 K (vibrations below 60 cm^-1 counted as 60): 421.4 J/(mol K)
Rotational constants (GHz): 4.558, 0.636, 0.601

CCCC(=O)/C=C\OC, C7H12O2

21
CCCC(=O)/C=C\OC
C 1.7583 -0.2900 -2.6301
C 1.7822 -0.9771 -1.2726
C 0.6829 -0.4575 -0.3652
C 0.6697 -1.1157 0.9943
O 1.4694 -1.9888 1.2842
C -0.3258 -0.6990 2.0000
C -1.2931 0.2235 1.8910
O -1.5352 0.9543 0.7860
C -2.5875 1.9002 0.9315
H 2.5515 -0.6620 -3.2767
H 0.8075 -0.4563 -3.1378
H 1.8913 0.7874 -2.5246
H 1.6744 -2.0553 -1.3893
H 2.7470 -0.8240 -0.7889
H 0.7710 0.6223 -0.2178
H -0.3030 -0.5962 -0.8175
H -0.2548 -1.2157 2.9461
H -1.9524 0.4196 2.7306
H -2.6957 2.3899 -0.0298
H -2.3375 2.6395 1.6923
H -3.5203 1.4012 1.1943

Frequencies (harmonic, cm-1): 50, 59, 86, 97, 110, 169, 191, 251, 305, 341, 355, 391, 573, 586, 746, 756, 797, 839, 888, 926, 963, 981, 1068, 1114, 1131, 1143, 1184, 1200, 1232, 1256, 1310, 1328, 1338, 1411, 1418, 1445, 1451, 1489, 1497, 1508, 1508, 1512, 1516, 1690, 1722, 3031, 3032, 3034, 3059, 3064, 3089, 3109, 3112, 3114, 3146, 3167, 3207
Zero-point energy: 473.1 kJ/mol
Entropy at 298.15 K (vibrations below 60 cm^-1 counted as 60): 434.6 J/(mol K)
Rotational constants (GHz): 2.167, 0.929, 0.661

CCCC(=O)/C=C\c1ccccc1, C12H14O

27
CCCC(=O)/C=C\c1ccccc1
C 0.5925 1.2816 2.4233
C -0.2467 0.0761 2.8250
C -0.5197 -0.8668 1.6635
C 0.6988 -1.6296 1.1910
O 1.7144 -1.7028 1.8531
C 0.5755 -2.4241 -0.0691
C 0.2315 -1.9703 -1.2824
C -0.0131 -0.5710 -1.6610
C 0.7437 0.4745 -1.1259
C 0.4883 1.7910 -1.4909
C -0.5200 2.0801 -2.4035
C -1.2655 1.0445 -2.9595
C -1.0066 -0.2708 -2.5981
H 1.5777 0.9695 2.0796
H 0.7324 1.9565 3.2663
H 0.1109 1.8411 1.6202
H -1.2034 0.4130 3.2265
H 0.2593 -0.4749 3.6176
H -0.9686 -0.3443 0.8171
H -1.2425 -1.6378 1.9520
H 0.8241 -3.4720 0.0472
H 0.1496 -2.6951 -2.0846
H 1.5482 0.2530 -0.4371
H 1.0836 2.5884 -1.0688
H -0.7161 3.1035 -2.6902
H -2.0435 1.2620 -3.6774
H -1.5848 -1.0753 -3.0338

Frequencies (harmonic, cm-1): 35, 46, 70, 96, 133, 163, 212, 223, 264, 298, 377, 412, 414, 450, 530, 548, 589, 627, 685, 712, 723, 753, 782, 820, 856, 863, 890, 925, 942, 989, 992, 1009, 1017, 1049, 1068, 1086, 1099, 1112, 1156, 1174, 1201, 1206, 1242, 1259, 1308, 1327, 1358, 1378, 1398, 1416, 1425, 1454, 1481, 1490, 1505, 1518, 1531, 1622, 1649, 1672, 1744, 3021, 3036, 3051, 3080, 3094, 3113, 3122, 3148, 3175, 3176, 3181, 3190, 3198, 3209
Zero-point energy: 599.1 kJ/mol
Entropy at 298.15 K (vibrations below 60 cm^-1 counted as 60): 463.9 J/(mol K)
Rotational constants (GHz): 1.230, 0.578, 0.453

CN(C)/C=C\C(=O)CC#N, C7H10N2O

20
CN(C)/C=C\C(=O)CC#N
C -1.0625 -1.0027 1.2408
N 0.2220 -1.4161 0.7129
C 0.7940 -2.6230 1.2725
C 0.8204 -0.7993 -0.3119
C 0.5669 0.4361 -0.8503
C -0.0438 1.5581 -0.1887
O -0.2907 1.6461 1.0073
C -0.2854 2.8154 -1.0432
C -0.6134 2.5527 -2.4401
N -0.8709 2.3264 -3.5444
H -0.9646 -0.3016 2.0659
H -1.6273 -0.5154 0.4497
H -1.5936 -1.8967 1.5646
H 1.6866 -2.8965 0.7169
H 1.0714 -2.4674 2.3154
H 0.0749 -3.4411 1.2232
H 1.5828 -1.4041 -0.7913
H 1.0014 0.6213 -1.8223
H -1.0860 3.3814 -0.5732
H 0.6177 3.4265 -1.0037

Frequencies (harmonic, cm-1): 17, 60, 76, 111, 142, 211, 226, 246, 292, 321, 351, 408, 438, 498, 530, 638, 753, 765, 806, 915, 942, 969, 990, 1094, 1108, 1132, 1171, 1174, 1230, 1242, 1294, 1300, 1427, 1452, 1458, 1465, 1486, 1488, 1501, 1519, 1550, 1637, 1711, 2296, 3032, 3047, 3067, 3096, 3132, 3132, 3140, 3142, 3150, 3196
Zero-point energy: 428.1 kJ/mol
Entropy at 298.15 K (vibrations below 60 cm^-1 counted as 60): 436.5 J/(mol K)
Rotational constants (GHz): 2.850, 0.677, 0.608